Geometry, computed (isolated molecules, Å, at the energy minimum):

**CC(=O)N[C@@H](CN)CO, C5H12N2O2**

21
CC(=O)N[C@@H](CN)CO
C -0.5328 1.6911 0.4259
H -0.7171 3.0244 2.0604
H -1.4526 1.4420 2.3800
H -2.2396 2.6046 1.2897
H -0.9969 -1.2602 -1.4080
H 2.0982 -1.0189 0.8388
H 0.9419 -2.9355 1.3728
N -0.1248 0.4085 0.4853
H -0.0863 -2.8186 0.1236
C -0.1519 -0.6513 -1.7516
N 0.4525 -2.2760 0.7851
O -0.6213 0.4350 -2.5151
H -0.4137 -0.1884 1.2431
H -0.5286 1.2440 -1.9894
H 1.9907 -1.9128 -0.6768
H 0.4715 -1.2746 -2.3991
C 1.4037 -1.4041 0.0930
O -0.3022 2.4099 -0.5429
C 0.6782 -0.2260 -0.5473
C -1.2853 2.2056 1.6245
H 1.4164 0.5012 -0.8921

Rotational constants (GHz): 2.041, 1.219, 0.860

**C=C(COC)CO/C=C/S(C)(=O)=O, C8H14O4S**

27
C=C(COC)CO/C=C/S(C)(=O)=O
H -2.3406 2.2379 0.8735
C -0.2627 3.6641 1.3964
H -0.6204 -4.4038 -2.3540
O 1.0610 -2.2363 -2.9480
C 2.0819 -0.3909 1.7326
S 0.1351 -2.2700 -1.8542
H -1.5662 -3.1619 -3.2181
H -1.5889 0.7794 1.5576
H -1.1979 4.2068 1.3973
H 0.6353 4.2161 1.6365
C -1.1210 -3.4418 -2.2673
H 2.2035 -0.7396 0.7047
H 1.2848 1.3073 0.0132
C -0.8910 -0.1734 -0.6085
H -1.8617 -3.4623 -1.4738
C -0.2191 2.3635 1.1107
H -0.5744 -0.6623 0.3065
H 1.9178 -1.2478 2.3781
C 1.0693 1.6008 1.0498
O 0.5979 -2.5838 -0.5301
O -1.4615 1.0300 -0.4920
H 1.8971 2.2283 1.3958
C -1.4715 1.5875 0.8348
C -0.6910 -0.7464 -1.8011
H 2.9849 0.1377 2.0500
O 0.9452 0.4459 1.8527
H -0.9458 -0.2854 -2.7431

Rotational constants (GHz): 1.268, 0.378, 0.324